# Conformers, computed (isolated molecules, atoms numbered as in the SMILES, hydrogens last, ±0.1 kcal/mol)

## O=C[C@@H](F)/C=C\Cl

conformer: shape | relative energy (kcal/mol)
1: O1-C2-C3-F4 -163°; C2-C3-C5-C6 102° | 0.00
2: O1-C2-C3-F4 -3°; C2-C3-C5-C6 92° | 0.19
3: O1-C2-C3-F4 177°; C2-C3-C5-C6 -53° | 1.40
4: O1-C2-C3-F4 15°; C2-C3-C5-C6 -47° | 3.27

## CS(=O)(=O)[C@@H]1CCCS[C@H]1NC(=O)n1nnnc1N(N)CN

1: C1-S2-C5-C6 -153°; S9-C10-N11-C12 -102°; C10-N11-C12-O13 -2°; N11-C12-N14-N15 -9°; N17-C18-N19-N20 136°; S2 on C5 equatorial; N11 on C10 equatorial; hydrogen bond N20-H···O13 1.96 Å | 0.00
2: C1-S2-C5-C6 -64°; S9-C10-N11-C12 -133°; C10-N11-C12-O13 14°; N11-C12-N14-N15 -11°; N17-C18-N19-N20 -7°; S2 on C5 equatorial; N11 on C10 equatorial | 1.05
3: C1-S2-C5-C6 179°; S9-C10-N11-C12 -104°; C10-N11-C12-O13 -12°; N11-C12-N14-N15 -25°; N17-C18-N19-N20 132° | 2.72
4: C1-S2-C5-C6 66°; S9-C10-N11-C12 -136°; C10-N11-C12-O13 10°; N11-C12-N14-N15 17°; N17-C18-N19-N20 -132°; S2 on C5 equatorial; N11 on C10 equatorial | 2.79
5: C1-S2-C5-C6 179°; S9-C10-N11-C12 -97°; C10-N11-C12-O13 -13°; N11-C12-N14-N15 5°; N17-C18-N19-N20 -138°; hydrogen bond N20-H···O13 1.87 Å | 5.47

## C#C[C@@H](CS(C)(=O)=O)OC(C)=O

1: C2-C3-C4-S5 -177°; C3-C4-S5-C6 60°; C2-C3-O9-C10 135°; C3-O9-C10-C11 172° | 0.00
2: C2-C3-C4-S5 -174°; C3-C4-S5-C6 -84°; C2-C3-O9-C10 79°; C3-O9-C10-C11 -180° | 0.94
3: C2-C3-C4-S5 84°; C3-C4-S5-C6 -48°; C2-C3-O9-C10 163°; C3-O9-C10-C11 173° | 1.15
4: C2-C3-C4-S5 -78°; C3-C4-S5-C6 77°; C2-C3-O9-C10 78°; C3-O9-C10-C11 -179° | 1.90
5: C2-C3-C4-S5 -89°; C3-C4-S5-C6 -77°; C2-C3-O9-C10 159°; C3-O9-C10-C11 -179° | 2.11

## CS/C=C\c1cccc(O)c1

1: C1-S2-C3-C4 -170°; C3-C4-C5-C6 160°; C8-C9-O10-H20 -178° | 0.00
2: C1-S2-C3-C4 -168°; C3-C4-C5-C6 -21°; C8-C9-O10-H20 2° | 0.45
3: C1-S2-C3-C4 175°; C3-C4-C5-C6 15°; C8-C9-O10-H20 -180° | 0.47
4: C1-S2-C3-C4 167°; C3-C4-C5-C6 22°; C8-C9-O10-H20 179° | 0.47

## OCc1cccc2ccc(Cl)cc12

1: H14-O1-C2-C3 -52°; O1-C2-C3-C4 117° | 0.00
2: H14-O1-C2-C3 179°; O1-C2-C3-C4 -1° | 1.00
3: H14-O1-C2-C3 180°; O1-C2-C3-C4 114° | 1.32

## C#C[C@@](O)(c1ccccc1)[C@H]1CCOCN1

1: C2-C3-O4-H18 -81°; C2-C3-C5-C6 28°; C2-C3-C11-C12 -62°; C3 on C11 equatorial; hydrogen bond O4-H···N16 2.13 Å | 0.00
2: C2-C3-O4-H18 -152°; C2-C3-C5-C6 -129°; C2-C3-C11-C12 55°; C3 on C11 equatorial; hydrogen bond O4-H···N16 2.13 Å | 3.90
3: C2-C3-O4-H18 53°; C2-C3-C5-C6 -157°; C2-C3-C11-C12 -61°; C3 on C11 equatorial | 5.18
4: C2-C3-O4-H18 -78°; C2-C3-C5-C6 -158°; C2-C3-C11-C12 -62°; hydrogen bond O4-H···N16 2.16 Å | 5.61